Bond lengths and angles, computed (gas phase, atoms numbered as in the SMILES, hydrogens last):

**N#C[C@H]1C[C@@H]2CCC[C@]21NC(=O)c1ncc[nH]1**

bond	length (Å)
N1#C2	1.157
C2-C3	1.455
C3-C4	1.579
C4-C5	1.551
C5-C6	1.517
C6-C7	1.577
C7-C8	1.575
C8-C9	1.515
C9-N10	1.455
N10-C11	1.347
C11=O12	1.224
C11-C13	1.476
C13:N14	1.317
N14:C15	1.372
C15:C16	1.372
C16:N17	1.367
C9-C3	1.569
N17:C13	1.351
C9-C5	1.513

angle	value (degrees)
N1-C2-C3	178.2
C2-C3-C4	112.4
C2-C3-C9	113.1
C4-C3-C9	86.2
C3-C4-C5	85.4
C4-C5-C6	142.7
C4-C5-C9	89.1
C6-C5-C9	104.1
C5-C6-C7	99.4
C6-C7-C8	108.9
C7-C8-C9	100.0
C8-C9-N10	110.3
C8-C9-C3	135.7
C8-C9-C5	102.3

**N#C[C@H]1C[C@H]2CCCCCC[C@]2(Br)C1**

bond	length (Å)
N1#C2	1.157
C2-C3	1.462
C3-C4	1.549
C4-C5	1.529
C5-C6	1.517
C6-C7	1.528
C7-C8	1.538
C8-C9	1.530
C9-C10	1.530
C10-C11	1.538
C11-C12	1.527
C12-Br13	1.982
C12-C14	1.528
C14-C3	1.550
C12-C5	1.531

angle	value (degrees)
N1-C2-C3	179.3
C2-C3-C4	112.4
C2-C3-C14	112.8
C4-C3-C14	105.4
C3-C4-C5	104.8
C4-C5-C6	113.2
C4-C5-C12	103.7
C6-C5-C12	119.2
C5-C6-C7	115.5
C6-C7-C8	114.6
C7-C8-C9	115.9
C8-C9-C10	118.6
C9-C10-C11	114.9
C10-C11-C12	115.2

**N#C[C@H]1C[C@@H]2CCCCCC[C@]2(Br)C1**

bond	length (Å)
N1#C2	1.157
C2-C3	1.460
C3-C4	1.539
C4-C5	1.530
C5-C6	1.542
C6-C7	1.529
C7-C8	1.529
C8-C9	1.536
C9-C10	1.527
C10-C11	1.522
C11-C12	1.521
C12-Br13	1.986
C12-C14	1.541
C14-C3	1.549
C12-C5	1.543

angle	value (degrees)
N1-C2-C3	179.7
C2-C3-C4	113.0
C2-C3-C14	113.4
C4-C3-C14	105.0
C3-C4-C5	103.5
C4-C5-C6	111.6
C4-C5-C12	102.3
C6-C5-C12	112.7
C5-C6-C7	115.2
C6-C7-C8	118.2
C7-C8-C9	115.6
C8-C9-C10	114.6
C9-C10-C11	116.3
C10-C11-C12	118.6